**Geometry and vibrations, calculated (isolated molecules, Å, at the energy minimum)**

CSC[C@H](C)CCl, C5H11ClS

Harmonic vibrations (cm^-1): 67, 84, 133, 158, 197, 219, 232, 285, 338, 414, 511, 707, 721, 767, 822, 860, 918, 975, 980, 993, 1058, 1102, 1156, 1188, 1248, 1276, 1321, 1356, 1367, 1380, 1416, 1464, 1475, 1485, 1494, 1505, 1510, 3020, 3040, 3048, 3054, 3091, 3108, 3117, 3124, 3139, 3149, 3153
Zero-point energy: 96.1 kcal/mol
Entropy at 298.15 K (vibrations below 60 cm^-1 counted as 60): 400.8 J/(mol K)
Rotational constants (GHz): 2.240, 1.228, 0.896

18
CSC[C@H](C)CCl C5H11ClS
H 1.52 -1.72 -1.02
C -2.59 0.86 0.15
S -1.13 1.85 -0.26
C 0.48 -0.52 1.31
H 2.49 -0.33 -1.50
H 1.60 0.99 0.40
H -2.98 0.39 -0.74
C 2.03 -0.83 -0.66
H 0.46 1.02 -1.79
H -2.37 0.10 0.90
C -0.02 0.58 -0.92
Cl -0.45 -2.02 0.99
H 1.27 -0.80 2.00
H -0.63 -0.25 -1.27
C 1.05 0.10 0.05
H -0.21 0.17 1.80
H -3.33 1.55 0.54
H 2.82 -1.15 0.02

O=[N+]([O-])[C@H](c1ccccc1)C1CCC1, C11H13NO2

Harmonic vibrations (cm^-1): 29, 41, 51, 88, 115, 129, 191, 242, 302, 330, 360, 410, 461, 504, 577, 625, 662, 707, 712, 740, 780, 804, 816, 859, 884, 915, 922, 939, 948, 970, 991, 994, 1010, 1019, 1051, 1071, 1099, 1110, 1175, 1185, 1202, 1207, 1222, 1244, 1261, 1262, 1273, 1288, 1300, 1306, 1344, 1367, 1397, 1408, 1484, 1490, 1492, 1518, 1533, 1609, 1635, 1653, 3055, 3057, 3075, 3094, 3111, 3125, 3129, 3141, 3178, 3186, 3195, 3203, 3211
Zero-point energy: 140.2 kcal/mol
Entropy at 298.15 K (vibrations below 60 cm^-1 counted as 60): 466.8 J/(mol K)
Rotational constants (GHz): 1.020, 0.513, 0.418

27
O=[N+]([O-])[C@H](c1ccccc1)C1CCC1 C11H13NO2
H 0.94 -1.49 -0.51
C -0.82 2.94 -2.13
H 3.01 -2.16 1.16
C -1.19 3.05 -0.79
C 0.85 -2.30 1.51
C -0.78 0.68 -0.49
O -1.48 -2.23 -0.99
H 0.19 -2.19 2.37
C -0.73 -0.51 0.42
H -1.46 1.99 1.06
C -0.41 0.59 -1.84
H -0.13 -0.37 -2.25
C -0.44 1.71 -2.65
H 2.42 0.21 0.56
H 1.33 0.28 1.96
H -0.84 3.82 -2.76
H -1.07 -0.23 1.41
H -1.49 4.00 -0.38
O -2.81 -1.57 0.59
C 1.75 -0.37 1.19
H -0.16 1.63 -3.69
H 2.59 -1.69 2.82
C 0.63 -1.17 0.49
H 0.79 -3.33 1.15
C -1.17 1.92 0.02
N -1.76 -1.53 -0.03
C 2.25 -1.70 1.79

C=C[C@H]1CCC[C@@H](C=C)[C@@H]1OC(=O)[C@]1(O)CCNS1, C14H21NO3S

Harmonic vibrations (cm^-1): 22, 32, 49, 55, 66, 78, 87, 124, 134, 158, 182, 225, 258, 267, 281, 306, 319, 322, 341, 361, 373, 420, 421, 444, 459, 496, 511, 550, 557, 574, 602, 651, 698, 704, 730, 801, 842, 853, 862, 893, 917, 925, 930, 939, 941, 949, 968, 992, 1008, 1017, 1018, 1033, 1036, 1054, 1063, 1079, 1094, 1118, 1136, 1158, 1166, 1174, 1194, 1225, 1244, 1245, 1276, 1277, 1285, 1315, 1324, 1327, 1330, 1335, 1347, 1355, 1374, 1382, 1386, 1396, 1407, 1411, 1421, 1459, 1465, 1484, 1492, 1496, 1496, 1507, 1690, 1694, 1798, 2994, 3014, 3022, 3024, 3030, 3066, 3075, 3078, 3082, 3083, 3088, 3122, 3139, 3139, 3147, 3151, 3161, 3235, 3241, 3485, 3812
Zero-point energy: 212.2 kcal/mol
Entropy at 298.15 K (vibrations below 60 cm^-1 counted as 60): 597.0 J/(mol K)
Rotational constants (GHz): 0.579, 0.235, 0.184

40
C=C[C@H]1CCC[C@@H](C=C)[C@@H]1OC(=O)[C@]1(O)CCNS1 C14H21NO3S
H -3.03 2.42 -0.84
H 1.83 2.40 -0.28
C 3.52 -1.20 1.18
H 0.58 -2.24 3.83
C 3.35 0.17 0.53
H -1.24 -2.43 3.66
H -4.83 0.92 0.23
C 1.02 -1.55 1.14
H -1.14 -1.88 1.33
H 1.14 -2.28 0.33
H 2.41 -2.56 2.44
C 2.10 0.21 -0.35
H 3.27 0.93 1.30
C -0.23 -1.90 1.90
H -4.70 0.61 -2.66
H 4.22 0.42 -0.08
N -4.80 0.35 -0.60
C -0.29 -2.20 3.20
H 2.20 -0.53 -1.15
O -1.78 -0.04 -2.56
C 0.88 -0.18 0.48
C -4.57 1.21 -1.76
C -3.12 1.71 -1.66
S -3.44 -0.68 -0.50
C -2.26 0.50 -1.36
H 1.90 0.97 -2.99
O -1.08 1.72 0.37
H 4.41 -1.20 1.81
O -0.26 -0.25 -0.40
C 2.29 -1.57 1.99
H 1.70 2.78 -2.68
H 3.68 -1.95 0.40
C 1.83 1.78 -2.28
C -1.14 0.77 -0.37
H 2.18 -0.86 2.82
H -5.29 2.03 -1.76
H -1.15 -0.73 -2.34
H -2.76 2.17 -2.58
H 0.68 0.58 1.24
C 1.91 1.56 -0.97